Computed geometry of C=C[C@H](CCl)C[C@H](S)C=C, C8H13ClS (isolated molecules, Å, at the energy minimum)

Rotational constants (GHz): 1.256, 0.524, 0.461

23
C=C[C@H](CCl)C[C@H](S)C=C
Cl -2.5543 -2.1482 1.2831
H 2.3106 -1.9533 -0.2783
H -0.4761 -2.7981 2.1414
C -0.5277 2.8465 -1.9272
H -1.0186 3.7807 -2.1569
C 0.3041 1.1561 -0.3010
C 0.2049 -1.9089 -0.3521
H -0.6818 -2.2101 -0.8996
C -0.9000 -1.8296 1.8939
H 0.5884 0.6130 -1.2020
C -0.3586 2.4415 -0.6691
C -0.6121 0.2815 0.5513
S 1.8268 1.4864 0.6630
C 1.4111 -2.2525 -0.8007
H 1.5270 -2.8343 -1.7039
H -1.5490 0.1495 0.0069
H 2.3527 2.3624 -0.1990
H -0.1750 2.2490 -2.7580
H -1.0214 -1.2415 2.7997
H 0.9350 -0.9574 1.3880
H -0.8506 0.8104 1.4786
H -0.7076 3.0515 0.1569
C -0.0279 -1.0944 0.8850